**Calculated bonds broken and formed (isolated molecules, 298.15 K, bond dissociation enthalpies in kJ/mol, ±2 kJ/mol)**

O=C(O)C(CO)C(=O)O + C -> CCC(C(=O)O)C(=O)O + O
Broken: C-O in O=C(O)C(CO)C(=O)O 405.7, C-H in C 438.0
Formed: C-C in CCC(C(=O)O)C(=O)O 380.7, O-H in O 496.4
ΔH = 843.7 - 877.1 = -33.4 kJ/mol